# Calculated electron affinities of radicals (gas phase, 298.15 K, from a machine-learned potential, ±0.4 kcal/mol)

| radical | anion | electron affinity (kcal/mol) |
| --- | --- | --- |
| [C]#CCC(C)CBr | [C-]#CCC(C)CBr | 72.5 |